Electron affinities of radicals, calculated (isolated molecules, 298.15 K, ±0.4 kcal/mol):

radical: anion; electron affinity (kcal/mol)
- CCCC[CH]C=O: CCCC[CH-]C=O; 40.3